Geometry (computed, gas phase, Å, at the energy minimum)

20
C8H11Br
C -0.3122 0.6172 0.3687
H -2.2262 -1.3079 -0.2435
C -1.7675 0.6729 0.6332
C -2.6875 -0.4423 0.2079
C 2.1248 -0.7628 -2.0054
H 3.6541 0.4456 -0.2981
C -2.4087 -0.2225 1.6590
C 1.6811 -0.0924 -0.9317
H -2.1902 1.6710 0.6218
H 0.3154 1.1418 1.0801
C 2.6231 0.5864 0.0170
H 1.4359 -1.2504 -2.6815
H 2.5111 0.1881 1.0261
C 0.2460 -0.0206 -0.6678
H -3.6740 -0.1988 -0.1570
H 2.4207 1.6570 0.0665
H -0.3947 -0.5351 -1.3760
H -3.1788 0.1838 2.2935
H 3.1800 -0.8375 -2.2258
Br -1.3524 -1.4936 2.6132

Structure: C=C(C)/C=C/[C@H]1C[C@H]1Br

20
C8H11Br
H 1.6262 -1.4393 2.0131
Br -4.4430 1.2239 0.1519
C 1.6592 -1.9171 1.0332
C 2.7617 -0.8586 -0.9207
C -1.5086 1.1401 0.4957
C -0.4095 0.1590 0.6280
C 0.6617 0.0934 -0.1744
C -2.6634 0.8195 -0.4101
C -1.7342 1.9318 -0.7671
H 0.7706 0.8196 -0.9725
H 2.5236 -2.5760 1.0012
H 2.8086 -0.1131 -1.7029
H 3.5711 -1.5721 -0.8593
H -2.1011 2.9400 -0.6542
H -2.6267 -0.0955 -0.9792
H -1.0802 1.7698 -1.6108
C 1.7348 -0.8916 -0.0584
H 0.7582 -2.5241 0.9382
H -0.5141 -0.5534 1.4384
H -1.7949 1.6439 1.4098

Structure: C=C(C)/C=C/[C@H]1C[C@@H]1Br

19
C6H11BrO
H -0.9835 0.2691 -1.4057
C -1.0061 0.3772 -0.3212
O -2.4066 0.3319 1.5857
C 1.8401 0.1038 -1.4361
H 2.0248 0.0218 2.0359
H -0.7620 1.4162 -0.0815
C -2.3999 0.0824 0.1848
Br -0.1880 -2.3657 -0.2679
H -3.2317 0.0098 1.9496
H 1.6104 -0.7970 -2.0055
H 1.2858 0.9274 -1.8882
C 1.4648 -0.0729 0.0043
C 2.3197 0.1555 1.0043
H 2.9023 0.3153 -1.5321
H -0.0884 -0.5394 1.3933
H 3.3324 0.4806 0.8105
H -3.1156 0.7319 -0.3249
C 0.0631 -0.4911 0.3199
H -2.6616 -0.9569 -0.0251

Structure: C=C(C)[C@H](Br)CCO

12
C3H6BFO
H 1.2823 1.4607 -0.5742
C 0.3646 -0.4626 -0.7353
B -0.6903 1.6444 0.3371
H 0.7160 -1.9222 0.7826
F -1.8772 1.0697 0.2545
H -0.3048 -2.4830 -0.5631
C -0.0766 -1.6446 0.0868
H -0.6601 2.7786 0.6982
H -0.9534 -1.3806 0.6781
C 0.6056 0.8300 0.0033
H 1.0909 0.6399 0.9685
O 0.5030 -0.5304 -1.9365

Structure: CC(=O)CBF